Geometry (calculated, gas phase, Å, at the energy minimum):

C#C[C@H](C#N)C[S@@](C)=O, C6H7NOS

Rotational constants (GHz): 2.160, 0.879, 0.727

16
C6H7NOS
C 0.2192 -2.1351 0.1729
O -1.5869 0.5770 -1.5457
C 0.4384 0.3406 0.1043
H 0.4025 -0.9847 -1.5687
S -1.3465 0.6034 -0.0834
H -0.9714 2.3933 1.4523
H -2.3243 2.7004 0.3335
N 3.4133 -1.1747 -0.6971
H 0.6952 0.3464 1.1631
C 0.7988 -1.0008 -0.5495
H -0.6479 2.8738 -0.2509
H 0.9459 1.1517 -0.4177
C 2.2606 -1.1212 -0.6355
C -0.2777 -3.0434 0.7851
C -1.3077 2.3260 0.4188
H -0.7115 -3.8526 1.3184

COc1ccc(C(=O)C(=O)F)cc1, C9H7FO3

Rotational constants (GHz): 2.135, 0.389, 0.338

20
C9H7FO3
C -0.0501 -0.5916 1.3748
H 0.2851 1.1021 2.6384
O -0.1436 -1.3672 2.4741
C -0.0556 -0.1689 -0.9922
H -0.4400 -3.1844 3.2706
C 0.2500 1.6865 -3.2921
H 0.3869 -3.2190 1.6984
F -0.4649 2.5105 -4.0590
H -1.3647 -2.8953 1.7805
C -0.1778 -1.0597 0.0689
C 0.3047 1.6426 0.5596
C -0.4063 -2.7474 2.2792
C 0.2829 2.1766 -1.8402
H -0.3647 -2.1018 -0.1347
C 0.1857 1.1835 -0.7618
O 0.4218 3.3670 -1.6647
H -0.1400 -0.5447 -2.0006
H 0.4846 2.6944 0.7291
C 0.1929 0.7682 1.6155
O 0.8133 0.7486 -3.7436

CSc1nc2ccc(O)cc2[nH]1, C8H8N2OS

Rotational constants (GHz): 2.904, 0.417, 0.365

20
C8H8N2OS
H 1.2648 0.7071 -2.2120
C 1.3385 -0.8313 -0.7476
H -3.3799 3.1805 0.8199
C -2.0854 1.1833 1.2894
H 2.9529 -2.6412 0.7638
H 3.5613 -3.6944 -0.5420
N 0.6785 -1.1291 0.3367
C -0.9704 1.9069 -0.7539
H -1.3652 -0.6104 2.2402
H 1.8119 -3.5973 -0.2046
C -0.1525 0.7941 -0.6092
C -0.2735 -0.1183 0.4504
C -1.2549 0.0789 1.4161
S 2.6669 -1.7236 -1.4332
H -0.8796 2.6139 -1.5651
N 0.8939 0.3125 -1.3677
O -2.7550 3.1731 0.0924
C -1.9416 2.0807 0.2211
C 2.7480 -3.0492 -0.2203
H -2.8588 1.3636 2.0254

C#C[C@]1(C(=O)OC)C[C@@H]1CCF, C9H11FO2

Rotational constants (GHz): 1.225, 0.622, 0.570

23
C9H11FO2
H -0.4461 0.2370 -3.7171
H 1.1333 -1.4085 -2.7267
C 0.6229 -1.0391 -0.6930
H 1.1305 3.5633 -0.4914
C -0.3371 -0.3230 1.5441
O -0.4661 -1.4377 1.9870
C 0.7818 1.3970 0.0804
C 0.5885 0.0143 0.4240
H 2.6732 -0.4911 -0.1004
H 1.8499 -1.7010 1.0170
H -0.9902 0.6838 -2.0821
C 1.7594 -0.9461 0.2517
C -1.9277 0.4540 3.0514
C 0.7538 -0.5847 -2.1197
H -1.3858 0.0936 3.9216
C -0.5604 -0.1105 -2.6913
H -2.6471 -0.2989 2.7413
H -0.0683 -1.8514 -0.5168
C 0.9694 2.5456 -0.2354
F -1.4690 -1.1647 -2.7070
H -2.4208 1.3943 3.2675
H 1.4711 0.2347 -2.1894
O -1.0152 0.7392 1.9842

CC(C)OB(OC=O)c1c[nH]c(N(C)C)c1, C10H17BN2O3

Rotational constants (GHz): 0.731, 0.295, 0.221

33
C10H17BN2O3
H -0.4162 0.5777 3.2526
H -2.3073 1.3390 -2.2650
C -3.1065 0.8797 -1.6673
H 2.1752 -3.1152 -2.2853
H -2.5588 3.3373 -0.7400
N -1.8633 1.0524 1.7602
H 2.1773 -3.6294 -0.5925
H 1.8800 -0.5893 -2.8180
H -2.6115 1.3889 2.3371
C -1.9399 0.9089 0.3954
H 1.7331 0.5462 -1.4682
H -4.0634 1.1484 -2.1094
H -0.5484 0.0826 -1.0508
C 2.4634 -2.8310 -1.2741
H 0.7110 -1.6646 -0.8941
H -2.9933 -0.2012 -1.7015
C 0.0392 0.0633 1.1357
C 3.1338 -0.9353 3.0109
H -3.3273 3.0882 0.8366
O 2.2016 -1.2330 0.4550
H -4.2998 2.9882 -0.6299
C -0.6772 0.5538 2.2096
H 3.6427 -1.4919 2.2196
H 3.2739 -0.2640 -1.7780
O 3.5662 -0.7915 4.1163
C 2.1913 -0.3865 -1.7933
N -3.0880 1.3272 -0.2869
B 1.4298 -0.5596 1.3417
C -3.3248 2.7650 -0.2013
H 3.5464 -2.7161 -1.2404
C 1.7937 -1.5314 -0.8845
C -0.7828 0.3034 -0.0251
O 1.9496 -0.4103 2.6350

C#CCC(=O)/C=C/c1cccs1, C10H8OS

Rotational constants (GHz): 1.712, 0.398, 0.332

20
C10H8OS
H -4.4035 -1.6789 0.8078
C 1.7789 2.3423 -2.7080
H -0.9589 0.1038 0.7521
S -0.2744 2.0578 -1.2071
C 1.0045 0.9125 -1.0389
H 2.9283 0.6024 -1.9614
H -1.0798 -1.1500 3.3674
C -1.1277 -1.8944 2.5681
C -0.0492 -0.4828 0.7276
C 0.5650 2.9071 -2.4317
C -3.4726 -1.7328 1.3150
C 0.0545 -1.6411 1.6360
H 2.4599 2.7289 -3.4494
H 0.1200 3.7769 -2.8841
C -2.4204 -1.8048 1.8974
C 0.9629 -0.1857 -0.1049
C 2.0307 1.2001 -1.9087
O 1.0332 -2.3570 1.6885
H -0.9875 -2.8749 3.0177
H 1.8360 -0.8292 -0.0836